Conformers, calculated (gas phase, atoms numbered as in the SMILES, hydrogens last, ±0.4 kJ/mol)

**CO[C@]1(S(C)(=O)=O)CCC[C@@]2(F)CCO[C@H](CO)C[C@H]21**

conformer	shape	relative energy (kJ/mol)
1	C1-O2-C3-S4 -76°; O2-C3-S4-C5 -34°; O15-C16-C17-O18 59°; C16-C17-O18-H40 -53°; O2 on C3 axial; S4 on C3 equatorial; F12 on C11 axial; C13 on C11 equatorial; C19 on C20 axial	0.00
2	C1-O2-C3-S4 87°; O2-C3-S4-C5 54°; O15-C16-C17-O18 -55°; C16-C17-O18-H40 53°; O2 on C3 axial; S4 on C3 equatorial; F12 on C11 axial; C13 on C11 equatorial; C19 on C20 axial	11.53
3	C1-O2-C3-S4 -84°; O2-C3-S4-C5 -64°; O15-C16-C17-O18 58°; C16-C17-O18-H40 -50°	19.79
4	C1-O2-C3-S4 -65°; O2-C3-S4-C5 86°; O15-C16-C17-O18 60°; C16-C17-O18-H40 -51°; O2 on C3 axial; S4 on C3 equatorial; F12 on C11 axial; C13 on C11 equatorial; C19 on C20 axial	23.41
5	C1-O2-C3-S4 79°; O2-C3-S4-C5 31°; O15-C16-C17-O18 -61°; C16-C17-O18-H40 55°	24.53

**CN(C)CC#CCN(C)C**

conformer	shape	relative energy (kJ/mol)
1	C1-N2-C4-C5 -64°; C6-C7-N8-C9 61°	0.00
2	C1-N2-C4-C5 62°; C6-C7-N8-C9 62°	1.18
3	C1-N2-C4-C5 -62°; C6-C7-N8-C9 -174°	4.00
4	C1-N2-C4-C5 -62°; C6-C7-N8-C9 174°	4.15
5	C1-N2-C4-C5 64°; C6-C7-N8-C9 -62°	4.19

**C#CCNc1cccc(CO)c1**

conformer	shape	relative energy (kJ/mol)
1	C2-C3-N4-C5 -61°; C3-N4-C5-C6 -20°; C8-C9-C10-O11 140°; C9-C10-O11-H22 -56°	0.00
2	C2-C3-N4-C5 169°; C3-N4-C5-C6 -163°; C8-C9-C10-O11 -133°; C9-C10-O11-H22 55°	0.51
3	C2-C3-N4-C5 -62°; C3-N4-C5-C6 -17°; C8-C9-C10-O11 -48°; C9-C10-O11-H22 -52°	0.78
4	C2-C3-N4-C5 -61°; C3-N4-C5-C6 162°; C8-C9-C10-O11 -67°; C9-C10-O11-H22 -49°	0.85
5	C2-C3-N4-C5 -170°; C3-N4-C5-C6 -18°; C8-C9-C10-O11 -47°; C9-C10-O11-H22 -53°	1.90

**CC(C)/C=C/n1cc(O[C@](O)(CF)Cc2ncncn2)cn1**

conformer	shape	relative energy (kJ/mol)
1	C1-C2-C4-C5 -117°; C4-C5-N6-C7 4°; C7-C8-O9-C10 -103°; C8-O9-C10-O11 -58°; O9-C10-O11-H33 94°; hydrogen bond O11-H···N16 1.89 Å	0.00
2	C1-C2-C4-C5 119°; C4-C5-N6-C7 -171°; C7-C8-O9-C10 74°; C8-O9-C10-O11 -58°; O9-C10-O11-H33 94°; hydrogen bond O11-H···N16 1.89 Å	2.64
3	C1-C2-C4-C5 -122°; C4-C5-N6-C7 5°; C7-C8-O9-C10 -101°; C8-O9-C10-O11 -62°; O9-C10-O11-H33 92°; hydrogen bond O11-H···N16 1.90 Å	2.70
4	C1-C2-C4-C5 -118°; C4-C5-N6-C7 175°; C7-C8-O9-C10 -102°; C8-O9-C10-O11 -64°; O9-C10-O11-H33 93°; hydrogen bond O11-H···N16 1.89 Å	5.02
5	C1-C2-C4-C5 -117°; C4-C5-N6-C7 5°; C7-C8-O9-C10 -116°; C8-O9-C10-O11 -61°; O9-C10-O11-H33 148°; hydrogen bond O11-H···N20 1.91 Å	12.20